Computed conformers of C=C[C@@H](N/C=C/Oc1ccccc1)P(C)C (isolated molecules, atoms numbered as in the SMILES, hydrogens last, ±0.1 kcal/mol)

conformer: shape | relative energy (kcal/mol)
1: C1-C2-C3-N4 130°; C2-C3-N4-C5 -64°; C3-N4-C5-C6 -16°; C5-C6-O7-C8 -134°; C6-O7-C8-C9 14° | 0.00
2: C1-C2-C3-N4 132°; C2-C3-N4-C5 -66°; C3-N4-C5-C6 -11°; C5-C6-O7-C8 127°; C6-O7-C8-C9 166° | 0.91
3: C1-C2-C3-N4 136°; C2-C3-N4-C5 -66°; C3-N4-C5-C6 -139°; C5-C6-O7-C8 -136°; C6-O7-C8-C9 -164° | 1.03
4: C1-C2-C3-N4 122°; C2-C3-N4-C5 -63°; C3-N4-C5-C6 137°; C5-C6-O7-C8 134°; C6-O7-C8-C9 -18° | 1.40
5: C1-C2-C3-N4 -19°; C2-C3-N4-C5 -71°; C3-N4-C5-C6 -139°; C5-C6-O7-C8 125°; C6-O7-C8-C9 166° | 2.12